Geometry of COC(=O)c1nc2ccc(N)cc2[nH]1, C9H9N3O2 (calculated, gas phase, Å, at the energy minimum)

Rotational constants (GHz): 2.577, 0.330, 0.293

23
COC(=O)c1nc2ccc(N)cc2[nH]1 C9H9N3O2
H 3.364 3.152 -2.561
C -2.491 -0.799 1.828
C -2.358 -1.916 0.968
H 3.768 3.999 -1.040
O 2.490 2.462 -0.808
H -3.282 -0.811 2.566
N 0.314 1.221 0.474
O 2.669 0.667 -2.156
N -3.284 -2.959 1.074
C 3.602 3.036 -1.507
H 0.929 -1.081 -1.645
H -2.956 -3.840 0.715
H -1.759 1.136 2.406
C -0.647 0.275 0.769
H 4.478 2.400 -1.406
C 0.986 0.695 -0.518
H -3.675 -3.067 1.995
C -1.368 -1.949 -0.003
C -0.528 -0.839 -0.082
C 2.132 1.263 -1.248
H -1.265 -2.797 -0.667
N 0.531 -0.541 -0.898
C -1.651 0.290 1.743